## Computed vibrations (gas phase, harmonic)

### c1ncc2nocc2n1, C5H3N3O

Frequencies (harmonic, cm-1): 209, 233, 424, 446, 556, 577, 620, 638, 767, 770, 830, 906, 925, 930, 945, 995, 1072, 1142, 1259, 1296, 1341, 1413, 1428, 1464, 1538, 1577, 1658, 3182, 3205, 3289
Zero-point energy: 2.209 eV
Entropy at 298.15 K (vibrations below 60 cm^-1 counted as 60): 323.2 J/(mol K)
Rotational constants (GHz): 4.171, 1.724, 1.220

### c1ncc2nsnc2n1, C4H2N4S

Frequencies (harmonic, cm-1): 192, 224, 422, 428, 517, 551, 590, 618, 677, 819, 839, 874, 886, 938, 954, 1006, 1092, 1251, 1270, 1368, 1393, 1408, 1500, 1532, 1618, 3183, 3202
Zero-point energy: 1.820 eV
Entropy at 298.15 K (vibrations below 60 cm^-1 counted as 60): 329.3 J/(mol K)
Rotational constants (GHz): 3.982, 1.300, 0.980

### c1ncc2oncc2n1, C5H3N3O

Frequencies (harmonic, cm-1): 214, 241, 420, 430, 554, 600, 625, 654, 787, 792, 868, 892, 908, 931, 949, 992, 1124, 1187, 1239, 1251, 1314, 1358, 1425, 1489, 1527, 1629, 1632, 3198, 3209, 3263
Zero-point energy: 2.213 eV
Entropy at 298.15 K (vibrations below 60 cm^-1 counted as 60): 322.5 J/(mol K)
Rotational constants (GHz): 4.218, 1.729, 1.226

### c1ncc2sccc2n1, C6H4N2S

Frequencies (harmonic, cm-1): 184, 206, 362, 416, 470, 516, 537, 593, 676, 728, 759, 815, 820, 902, 917, 939, 1000, 1063, 1106, 1160, 1232, 1268, 1284, 1380, 1421, 1478, 1512, 1575, 1606, 3176, 3197, 3234, 3252
Zero-point energy: 2.466 eV
Entropy at 298.15 K (vibrations below 60 cm^-1 counted as 60): 335.6 J/(mol K)
Rotational constants (GHz): 3.292, 1.360, 0.963

### c1ncn(CC[C@]23CCN[C@H]2CCCN3)n1, C11H19N5

Frequencies (harmonic, cm-1): 34, 67, 75, 92, 126, 161, 197, 230, 236, 313, 357, 363, 375, 388, 445, 501, 511, 582, 634, 645, 662, 685, 697, 745, 794, 824, 856, 869, 882, 886, 892, 902, 931, 971, 972, 979, 985, 1017, 1025, 1039, 1046, 1069, 1100, 1110, 1121, 1136, 1163, 1167, 1175, 1209, 1228, 1231, 1244, 1257, 1287, 1304, 1308, 1312, 1329, 1333, 1349, 1367, 1377, 1381, 1387, 1395, 1400, 1405, 1412, 1441, 1478, 1483, 1484, 1492, 1498, 1500, 1505, 1522, 1533, 1553, 2912, 2977, 3021, 3025, 3039, 3040, 3065, 3071, 3077, 3081, 3091, 3093, 3096, 3125, 3139, 3269, 3273, 3506, 3530
Zero-point energy: 8.460 eV
Entropy at 298.15 K (vibrations below 60 cm^-1 counted as 60): 483.3 J/(mol K)
Rotational constants (GHz): 1.076, 0.373, 0.331

### c1ncn(COC2CC2)n1, C6H9N3O

Frequencies (harmonic, cm-1): 32, 57, 82, 154, 223, 327, 359, 469, 538, 658, 691, 751, 772, 819, 834, 871, 907, 955, 968, 989, 1023, 1046, 1074, 1076, 1113, 1137, 1165, 1194, 1200, 1225, 1246, 1283, 1309, 1363, 1390, 1403, 1433, 1460, 1469, 1493, 1514, 1554, 3071, 3147, 3151, 3157, 3169, 3242, 3256, 3265, 3273
Zero-point energy: 4.238 eV
Entropy at 298.15 K (vibrations below 60 cm^-1 counted as 60): 394.0 J/(mol K)
Rotational constants (GHz): 3.585, 0.770, 0.720